## Proton affinities (computed, isolated molecules, 298.15 K, from a machine-learned potential, ±0.5 kcal/mol)

### CNC1CNCCCC1NS(=O)(=O)C1CCCS1

ion formed	atom	proton affinity (kcal/mol)
C[NH2+]C1CNCCCC1NS(=O)(=O)C1CCCS1	N	238.7
CNC1C[NH2+]CCCC1NS(=O)(=O)C1CCCS1	N	230.0
CNC1CNCCCC1NS(=O)(=O)C1CCC[SH+]1	S	203.2

### CNC1CNCCCN1

ion formed	atom	proton affinity (kcal/mol)
C[NH2+]C1CNCCCN1	N	237.9
CNC1CNCCC[NH2+]1	N	237.8
CNC1C[NH2+]CCCN1	N	237.4

### CNC1CNCOC1N

ion formed	atom	proton affinity (kcal/mol)
C[NH2+]C1CNCOC1N	N	230.1
CNC1C[NH2+]COC1N	N	227.3
CNC1CNCOC1[NH3+]	N	226.1

### CNC1CNCS1

ion formed	atom	proton affinity (kcal/mol)
C[NH2+]C1CNCS1	N	225.2
CNC1C[NH2+]CS1	N	220.5

### CNC1CSCCC1O

ion formed	atom	proton affinity (kcal/mol)
C[NH2+]C1CSCCC1O	N	227.4
CNC1C[SH+]CCC1O	S	206.0

### CNC1CSCN1CN

ion formed	atom	proton affinity (kcal/mol)
C[NH2+]C1CSCN1CN	N	232.4
CNC1CSC[NH+]1CN	N	228.2
CNC1CSCN1C[NH3+]	N	227.7
CNC1C[SH+]CN1CN	S	209.2